Conformers, calculated (isolated molecules, atoms numbered as in the SMILES, hydrogens last, from a machine-learned potential, ±0.004 eV):

C[C@H](NO)[C@]1(F)CN(C)C[C@H]1S(N)(=O)=O

conformer,shape,relative energy (eV)
1,C1-C2-N3-O4 160°; C2-N3-O4-H21 93°; C1-C2-C5-F6 -55°; C10-C11-S12-N13 65°; C11-S12-N13-H30 93°; hydrogen bond O4-H···N8 1.98 Å,0.000
2,C1-C2-N3-O4 160°; C2-N3-O4-H21 95°; C1-C2-C5-F6 -55°; C10-C11-S12-N13 67°; C11-S12-N13-H30 -75°; hydrogen bond O4-H···N8 2.02 Å,0.045
3,C1-C2-N3-O4 -49°; C2-N3-O4-H21 -102°; C1-C2-C5-F6 48°; C10-C11-S12-N13 -64°; C11-S12-N13-H30 -108°; hydrogen bond O4-H···O14 1.93 Å,0.139
4,C1-C2-N3-O4 78°; C2-N3-O4-H21 -123°; C1-C2-C5-F6 -53°; C10-C11-S12-N13 65°; C11-S12-N13-H30 -139°; hydrogen bond N3-H···N8 2.29 Å,0.151
5,C1-C2-N3-O4 -55°; C2-N3-O4-H21 120°; C1-C2-C5-F6 -57°; C10-C11-S12-N13 65°; C11-S12-N13-H30 94°,0.185

C[C@H](NO)[C@]1(F)CN(C)C[C@@H]1S(N)(=O)=O

conformer,shape,relative energy (eV)
1,C1-C2-N3-O4 80°; C2-N3-O4-H21 89°; C1-C2-C5-F6 67°; C10-C11-S12-N13 164°; C11-S12-N13-H30 57°; hydrogen bond O4-H···O15 2.21 Å,0.000
2,C1-C2-N3-O4 -178°; C2-N3-O4-H21 -129°; C1-C2-C5-F6 -56°; C10-C11-S12-N13 -66°; C11-S12-N13-H30 52°; hydrogen bond N3-H···O14 1.98 Å; hydrogen bond N13-H···O4 1.99 Å,0.111
3,C1-C2-N3-O4 167°; C2-N3-O4-H21 110°; C1-C2-C5-F6 -49°; C10-C11-S12-N13 170°; C11-S12-N13-H30 88°; hydrogen bond O4-H···O15 1.96 Å,0.156
4,C1-C2-N3-O4 54°; C2-N3-O4-H21 117°; C1-C2-C5-F6 58°; C10-C11-S12-N13 155°; C11-S12-N13-H30 -81°,0.157
5,C1-C2-N3-O4 63°; C2-N3-O4-H21 -126°; C1-C2-C5-F6 57°; C10-C11-S12-N13 -75°; C11-S12-N13-H30 -159°; hydrogen bond N3-H···O14 2.11 Å,0.189

C[C@H](NO)[C@@]1(F)CN(C)C[C@H]1S(N)(=O)=O

conformer,shape,relative energy (eV)
1,C1-C2-N3-O4 61°; C2-N3-O4-H21 124°; C1-C2-C5-F6 57°; C10-C11-S12-N13 74°; C11-S12-N13-H30 -71°,0.000
2,C1-C2-N3-O4 -60°; C2-N3-O4-H21 -112°; C1-C2-C5-F6 -68°; C10-C11-S12-N13 -174°; C11-S12-N13-H30 -92°; hydrogen bond O4-H···O15 1.90 Å,0.004
3,C1-C2-N3-O4 86°; C2-N3-O4-H21 86°; C1-C2-C5-F6 -51°; C10-C11-S12-N13 57°; C11-S12-N13-H30 -143°; hydrogen bond O4-H···O15 2.03 Å,0.060
4,C1-C2-N3-O4 9°; C2-N3-O4-H21 -91°; C1-C2-C5-F6 -175°; C10-C11-S12-N13 -177°; C11-S12-N13-H30 -58°; hydrogen bond O4-H···O15 1.96 Å,0.068
5,C1-C2-N3-O4 82°; C2-N3-O4-H21 117°; C1-C2-C5-F6 -170°; C10-C11-S12-N13 -178°; C11-S12-N13-H30 -59°; hydrogen bond N3-H···O14 2.20 Å,0.070

C[C@H](NO)[C@@]1(F)CN(C)C[C@@H]1S(N)(=O)=O

conformer,shape,relative energy (eV)
1,C1-C2-N3-O4 161°; C2-N3-O4-H21 105°; C1-C2-C5-F6 -166°; C10-C11-S12-N13 -62°; C11-S12-N13-H30 -92°; hydrogen bond O4-H···O14 1.95 Å,0.000
2,C1-C2-N3-O4 171°; C2-N3-O4-H21 97°; C1-C2-C5-F6 -38°; C10-C11-S12-N13 -61°; C11-S12-N13-H30 -93°; hydrogen bond O4-H···N8 2.05 Å,0.025
3,C1-C2-N3-O4 67°; C2-N3-O4-H21 120°; C1-C2-C5-F6 -56°; C10-C11-S12-N13 -58°; C11-S12-N13-H30 -57°,0.107
4,C1-C2-N3-O4 160°; C2-N3-O4-H21 106°; C1-C2-C5-F6 -167°; C10-C11-S12-N13 -53°; C11-S12-N13-H30 147°; hydrogen bond O4-H···O15 1.88 Å,0.124
5,C1-C2-N3-O4 59°; C2-N3-O4-H21 124°; C1-C2-C5-F6 62°; C10-C11-S12-N13 -179°; C11-S12-N13-H30 -137°,0.148